Acidities of CC(=O)Nc1cccc(OCCl)c1 (computed, gas phase, 298.15 K, from a machine-learned potential, ±0.6 kcal/mol)

ion formed: atom | deprotonation enthalpy (kcal/mol)
CC(=O)[N-]c1cccc(OCCl)c1: N | 344.6
[CH2-]C(=O)Nc1cccc(OCCl)c1: C | 364.7